Reaction energies, computed (isolated molecules, 298.15 K, ±0.6 kcal/mol)

reaction: reaction enthalpy (kcal/mol) | ΔG (kcal/mol)
C=CCC(Cl)CCl + hydrogen chloride, Cl -> C=CCCCCl + chlorine, ClCl: 30.3 | 29.7
propene, C=CC + CCCCl -> C=CCCCCl + methane, C: -2.8 | -0.8
CC(Cl)CCCCl -> C=CCCCCl + hydrogen chloride, Cl: 18.1 | 7.0
C=CCC=C + hydrogen chloride, Cl -> C=CCCCCl: -15.6 | -5.2
C=CC(Cl)CCCl + hydrogen chloride, Cl -> C=CCCCCl + chlorine, ClCl: 30.4 | 29.8
C=CCCCO + hydrogen chloride, Cl -> C=CCCCCl + water, O: -6.6 | -7.5
ClCCCC(Br)CBr -> C=CCCCCl + bromine, BrBr: 29.6 | 17.8
ClCCCCCCl -> C=CCCCCl + hydrogen chloride, Cl: 14.1 | 3.8
C=CC1CCCC1(Cl)CF -> C=CC1CCC=C1CF + hydrogen chloride, Cl: 15.6 | 4.3
FCC1=CCCC1C(Br)CBr -> C=CC1CCC=C1CF + bromine, BrBr: 29.5 | 17.5
C=CC1CCC=C1C + fluoromethane, CF -> C=CC1CCC=C1CF + methane, C: -4.1 | -3.0
OCCC1CCC=C1CF -> C=CC1CCC=C1CF + water, O: 7.8 | -3.5
C=CC1CCCC1CF -> C=CC1CCC=C1CF + hydrogen, [H][H]: 26.7 | 18.1
FCC1=CCCC1CCCl -> C=CC1CCC=C1CF + hydrogen chloride, Cl: 14.5 | 3.5
C=CC1CCC=C1C(F)Cl + hydrogen chloride, Cl -> C=CC1CCC=C1CF + chlorine, ClCl: 31.2 | 30.3
C=CC1CCC(O)C1CF -> C=CC1CCC=C1CF + water, O: 8.7 | -2.7
Cc1nc(CO)oc1Cl + hydrogen chloride, Cl -> Cc1coc(CO)n1 + chlorine, ClCl: 25.7 | 25.4
Cc1coc(C=O)n1 + hydrogen, [H][H] -> Cc1coc(CO)n1: -19.6 | -11.3
Cc1coc(C(O)Cl)n1 + hydrogen chloride, Cl -> Cc1coc(CO)n1 + chlorine, ClCl: 31.1 | 30.2
OCc1nc(CCl)co1 + hydrogen chloride, Cl -> Cc1coc(CO)n1 + chlorine, ClCl: 25.3 | 24.9
Cc1nc(CO)oc1[N+](=O)[O-] + water, O -> Cc1coc(CO)n1 + nitric acid, O[N+](=O)[O-]: 23.3 | 22.5
methanol, CO + Cc1coc(C)n1 -> Cc1coc(CO)n1 + methane, C: -3.8 | -1.7
O=[N+]([O-])c1cc(O)oc1C1CC1 + water, O -> Oc1ccc(C2CC2)o1 + nitric acid, O[N+](=O)[O-]: 29.0 | 27.8
Oc1ccc(C2CC2Cl)o1 + hydrogen chloride, Cl -> Oc1ccc(C2CC2)o1 + chlorine, ClCl: 27.4 | 26.9
Oc1ccc(C2(Cl)CC2)o1 + hydrogen chloride, Cl -> Oc1ccc(C2CC2)o1 + chlorine, ClCl: 28.3 | 27.4
CC(C)c1ccc(O)o1 -> Oc1ccc(C2CC2)o1 + hydrogen, [H][H]: 37.3 | 29.4
O=[N+]([O-])c1cc(C2CC2)oc1O + water, O -> Oc1ccc(C2CC2)o1 + nitric acid, O[N+](=O)[O-]: 34.1 | 31.8
Oc1oc(C2CC2)cc1Cl + hydrogen chloride, Cl -> Oc1ccc(C2CC2)o1 + chlorine, ClCl: 26.3 | 25.6
Oc1cc(Cl)c(C2CC2)o1 + hydrogen chloride, Cl -> Oc1ccc(C2CC2)o1 + chlorine, ClCl: 26.8 | 26.2
CCCc1ccc(O)o1 -> Oc1ccc(C2CC2)o1 + hydrogen, [H][H]: 36.3 | 28.6
CS(=O)(=O)C1OC1(Cl)C#N + hydrogen chloride, Cl -> CS(=O)(=O)C1OC1C#N + chlorine, ClCl: 21.3 | 20.5
N#CC1OC1S(=O)(=O)CCl + hydrogen chloride, Cl -> CS(=O)(=O)C1OC1C#N + chlorine, ClCl: 22.0 | 21.4
hydrogen cyanide, C#N + CC1OC1S(C)(=O)=O -> CS(=O)(=O)C1OC1C#N + methane, C: 0.8 | 1.2
CS(=O)(=O)C(O)C(O)C#N -> CS(=O)(=O)C1OC1C#N + water, O: 26.9 | 15.4
CS(=O)(=O)C1OC1C(N)=O -> CS(=O)(=O)C1OC1C#N + water, O: 23.9 | 12.4
CC(C)C1(Cl)CCOCS1 + hydrogen chloride, Cl -> CC(C)C1CCOCS1 + chlorine, ClCl: 31.3 | 30.2
CC(C)C1CCOCS1=O + water, O -> CC(C)C1CCOCS1 + hydrogen peroxide, OO: 50.4 | 49.1
CC(C)C1CC(Cl)OCS1 + hydrogen chloride, Cl -> CC(C)C1CCOCS1 + chlorine, ClCl: 33.5 | 32.8
ethane, CC + CCC1CCOCS1 -> CC(C)C1CCOCS1 + methane, C: -3.3 | -2.2
CP(CCl)N1CCCCC1 + hydrogen chloride, Cl -> CP(C)N1CCCCC1 + chlorine, ClCl: 27.1 | 26.4
CP(C)N1CCC(Cl)CC1 + hydrogen chloride, Cl -> CP(C)N1CCCCC1 + chlorine, ClCl: 32.1 | 31.5
ethane, CC + CCCCS(C)=O -> CC(C)CCS(C)=O + methane, C: -4.1 | -2.6
CS(=O)CCC(C)(C)Cl + hydrogen chloride, Cl -> CC(C)CCS(C)=O + chlorine, ClCl: 33.9 | 33.1
CC(C)CCS(=O)CCl + hydrogen chloride, Cl -> CC(C)CCS(C)=O + chlorine, ClCl: 25.3 | 24.6
CCCC(O)(O)C(=O)CS -> CCCC(=O)C(=O)CS + water, O: 7.5 | -4.1
CCCC(=O)C(O)CS -> CCCC(=O)C(=O)CS + hydrogen, [H][H]: 19.4 | 9.7
CCCC(=O)C(=O)C(S)Cl + hydrogen chloride, Cl -> CCCC(=O)C(=O)CS + chlorine, ClCl: 25.2 | 24.1
CCCC(=O)C(O)(C#N)CS -> CCCC(=O)C(=O)CS + hydrogen cyanide, C#N: 15.2 | 3.1
CCCC(O)(OC)C(=O)CS -> CCCC(=O)C(=O)CS + methanol, CO: 10.2 | -3.2
CCCC(=O)C(CS)=NO + water, O -> CCCC(=O)C(=O)CS + hydroxylamine, NO: 14.8 | 13.1
CC(Cl)CC(=O)C(=O)CS + hydrogen chloride, Cl -> CCCC(=O)C(=O)CS + chlorine, ClCl: 30.4 | 29.1
CCCC(O)C(=O)CS -> CCCC(=O)C(=O)CS + hydrogen, [H][H]: 18.4 | 9.4
ClCCC1CNCCO1 -> C=CC1CNCCO1 + hydrogen chloride, Cl: 15.5 | 5.3
CCC1CNCCO1 -> C=CC1CNCCO1 + hydrogen, [H][H]: 31.5 | 22.9
CC(Br)C1CNCCO1 -> C=CC1CNCCO1 + hydrogen bromide, Br: 20.0 | 9.3
CC(Cl)C1CNCCO1 -> C=CC1CNCCO1 + hydrogen chloride, Cl: 18.2 | 7.6
C=CC1OCCNC1Cl + hydrogen chloride, Cl -> C=CC1CNCCO1 + chlorine, ClCl: 34.1 | 33.6
OCCC1CNCCO1 -> C=CC1CNCCO1 + water, O: 10.9 | -0.5
C=CC1CNC(Cl)CO1 + hydrogen chloride, Cl -> C=CC1CNCCO1 + chlorine, ClCl: 34.7 | 34.2
BrCC(Br)C1CNCCO1 -> C=CC1CNCCO1 + bromine, BrBr: 29.7 | 18.2
COC(=O)CC1CN1 + water, O -> O=C(O)CC1CN1 + methanol, CO: 4.6 | 4.3
CCC1CN1 + formic acid, O=CO -> O=C(O)CC1CN1 + methane, C: -9.7 | -7.0
O=C(O)CC1(Cl)CN1 + hydrogen chloride, Cl -> O=C(O)CC1CN1 + chlorine, ClCl: 29.4 | 28.9
CC1CN1 + carbon dioxide, O=C=O -> O=C(O)CC1CN1: 6.5 | 17.8
acetic acid, CC(=O)O + CC1CN1 -> O=C(O)CC1CN1 + methane, C: -2.5 | 0.7
O=C(O)CC1NC1Cl + hydrogen chloride, Cl -> O=C(O)CC1CN1 + chlorine, ClCl: 29.3 | 29.9
CNC(=O)CC1CN1 + water, O -> O=C(O)CC1CN1 + methylamine, CN: 7.9 | 8.1